Distorted molecules, computed positions (Å), displacements from the relaxed shape (Å), forces (kJ/mol/Å, ±0.9) and work on the way back, half of force times distance (kJ/mol). Atoms in the order of the SMILES, hydrogens last

Nc1ccc(C(=C=O)CCc2ccccc2)cc1

atom x y z dx dy dz Fx Fy Fz work
N1 -1.113 -4.759 1.662 -0.041 0.008 -0.017 21.1 -410.2 173.6 3.5
C2 -0.537 -3.529 1.523 -0.034 -0.035 -0.028 -102.0 214.0 114.4 3.6
C3 -1.224 -2.341 2.043 -0.093 0.034 -0.060 302.6 -125.9 -90.9 13.5
C4 -0.635 -1.103 1.993 -0.026 0.003 0.077 242.6 -205.3 -304.6 15.2
C5 0.573 -0.889 1.177 0.005 0.013 -0.010 -54.7 -218.8 97.9 2.0
C6 1.124 0.459 1.042 -0.016 0.016 0.042 177.9 -308.2 -411.1 12.5
C7 0.761 1.397 1.780 -0.029 -0.020 -0.039 -168.8 602.6 520.1 13.7
O8 0.497 2.283 2.568 0.003 0.006 0.023 61.8 -257.2 -244.9 3.5
C9 2.063 0.748 -0.170 0.006 -0.034 -0.018 6.7 251.8 43.3 4.7
C10 1.397 0.629 -1.560 0.033 -0.029 -0.042 -168.6 -71.8 146.4 4.8
C11 0.207 1.567 -1.610 0.002 -0.038 0.037 8.6 104.9 -123.9 4.3
C12 -1.128 1.208 -1.331 -0.037 0.015 0.008 468.3 -350.5 75.5 11.0
C13 -2.086 2.094 -1.381 0.070 0.009 0.025 -664.6 131.3 54.3 22.0
C14 -1.985 3.427 -1.742 -0.048 0.021 0.039 537.1 -101.9 -56.1 15.1
C15 -0.642 3.847 -2.061 0.007 0.018 0.028 -152.5 -336.8 56.9 2.8
C16 0.401 2.874 -2.054 -0.012 -0.059 -0.033 -67.6 138.8 85.9 5.1
C17 1.222 -2.056 0.653 0.036 -0.031 0.019 -264.6 89.3 152.4 4.7
C18 0.644 -3.372 0.883 -0.015 -0.074 0.075 56.1 490.1 -14.7 19.1
H19 -1.662 -4.972 2.581 -0.029 -0.091 0.075 144.6 80.7 -225.6 14.2
H20 -0.356 -5.550 1.528 0.054 -0.031 -0.059 -220.1 200.6 40.1 10.2
H21 -2.039 -2.513 2.647 0.008 -0.012 -0.021 -192.3 -20.0 98.2 1.7
H22 -1.136 -0.285 2.321 -0.005 -0.029 -0.018 -130.2 222.9 121.5 4.0
H23 2.500 1.835 -0.110 0.071 0.034 -0.077 -87.1 -180.5 17.2 6.8
H24 2.913 0.114 -0.082 -0.020 -0.015 0.044 65.6 -63.1 -0.6 0.2
H25 0.971 -0.404 -1.637 -0.046 -0.038 0.018 71.3 64.0 -36.0 3.2
H26 2.108 0.886 -2.333 0.008 0.026 -0.034 10.6 -25.3 -18.2 0.0
H27 -1.151 0.157 -0.977 0.112 -0.008 0.065 -100.5 70.9 -26.2 6.8
H28 -3.178 1.759 -1.146 -0.023 0.011 0.022 197.2 37.4 -30.9 2.4
H29 -2.753 4.074 -1.845 0.011 -0.025 -0.010 -233.7 162.8 -3.6 3.3
H30 -0.424 4.793 -2.402 0.047 -0.060 -0.017 31.8 194.3 -51.1 4.6
H31 1.383 3.289 -2.229 -0.031 0.022 0.036 28.8 -34.4 -26.6 1.3
H32 2.104 -1.935 0.060 0.008 -0.021 0.000 39.1 -19.6 -17.1 -0.4
H33 1.242 -4.022 0.411 0.085 0.127 0.050 135.5 -327.0 -115.5 17.9

Sum of the work: 237.3 kJ/mol. Energy above the relaxed shape: 241.2 kJ/mol

C[C@@](N)(C#N)CCc1ccccc1

atom x y z dx dy dz Fx Fy Fz work
C1 -1.888 -2.664 -0.329 0.039 0.037 0.052 376.7 -288.3 -308.4 6.0
C2 -1.048 -1.471 -0.002 0.030 0.045 -0.074 -238.7 64.6 390.1 16.6
N3 -1.716 -0.195 -0.296 -0.024 0.106 0.158 40.0 -1089.0 -372.0 87.6
C4 -0.943 -1.567 1.548 0.088 -0.050 -0.009 -2.2 36.1 140.1 1.6
N5 -0.929 -1.549 2.725 0.064 -0.056 0.011 -0.3 -13.2 -194.0 0.7
C6 0.270 -1.644 -0.501 -0.082 0.026 -0.026 405.2 -76.9 232.8 20.6
C7 1.455 -0.918 0.108 0.017 -0.103 -0.080 -322.2 458.8 412.2 42.9
C8 1.310 0.758 0.104 0.089 0.087 0.021 199.9 -695.3 -541.3 27.0
C9 1.354 1.480 -1.102 -0.013 0.156 0.041 261.7 -1017.0 -172.7 84.6
C10 1.000 2.626 -1.315 -0.124 -0.061 -0.060 -185.1 975.0 350.9 28.8
C11 0.746 3.505 -0.043 0.017 0.084 0.098 -12.8 -324.5 -429.5 34.8
C12 0.523 2.848 1.070 -0.066 0.064 -0.017 44.4 -199.3 248.5 10.0
C13 0.792 1.270 1.092 -0.043 -0.148 -0.105 -296.4 835.7 848.2 100.0
H14 -2.818 -2.565 -0.070 0.141 0.012 -0.017 -507.2 73.7 205.1 37.1
H15 -2.002 -2.693 -1.452 -0.093 0.053 0.016 58.1 -35.6 82.8 3.0
H16 -1.539 -3.727 0.090 0.006 -0.094 0.060 -31.6 253.4 -94.7 14.8
H17 -1.159 0.437 -0.206 0.011 -0.084 -0.027 654.9 945.3 154.8 38.2
H18 -2.587 -0.264 -0.104 0.043 -0.062 -0.019 -656.8 66.2 171.5 17.8
H19 0.334 -1.504 -1.477 0.045 -0.054 0.065 -19.0 57.3 -443.5 16.4
H20 0.593 -2.657 -0.319 -0.045 0.061 0.049 -35.6 -73.9 -13.2 1.8
H21 2.357 -1.102 -0.238 -0.031 -0.028 0.043 381.1 -133.9 -244.6 9.3
H22 1.590 -1.133 1.223 0.071 -0.040 -0.017 -60.8 9.2 -129.6 1.2
H23 1.586 0.836 -1.985 -0.082 0.078 0.030 10.9 50.6 55.8 -2.4
H24 1.145 3.087 -2.214 -0.094 -0.090 -0.002 -13.4 115.2 -215.6 4.3
H25 0.536 4.483 -0.240 -0.003 0.002 -0.012 -24.8 253.8 1.1 -0.3
H26 0.313 3.487 1.992 0.025 0.142 0.032 9.8 -150.5 -97.5 12.1
H27 0.773 0.979 2.136 0.059 0.058 -0.015 -36.0 -97.1 -37.1 3.6

Sum of the work: 618.1 kJ/mol. Energy above the relaxed shape: 615.2 kJ/mol

C#CC[C@@H](OC(F)(F)F)c1ccccc1

atom x y z dx dy dz Fx Fy Fz work
C1 1.358 2.913 1.336 -0.009 -0.082 0.005 81.2 87.4 13.3 3.9
C2 0.314 2.336 1.308 -0.041 -0.007 0.014 175.1 145.3 57.5 3.7
C3 -0.783 1.522 1.412 0.071 -0.007 0.156 -361.5 91.9 -590.6 59.2
C4 -0.384 0.160 1.046 0.153 0.107 0.028 -588.0 -186.7 -203.3 57.8
O5 -1.784 -0.585 1.070 0.040 0.021 -0.010 4.1 -223.7 82.0 2.7
C6 -1.899 -1.979 1.607 -0.074 -0.170 -0.056 963.7 817.3 240.4 111.9
F7 -1.470 -1.758 2.995 0.039 -0.016 0.031 -91.4 -108.2 -167.7 3.5
F8 -3.030 -2.313 1.597 0.009 0.006 0.035 -586.3 -292.7 -77.8 4.9
F9 -0.912 -2.738 1.128 0.047 -0.078 0.021 -154.1 -52.8 -26.9 1.8
C10 0.120 -0.214 -0.272 -0.006 -0.016 0.037 622.3 5.2 577.6 -8.8
C11 1.498 -0.523 -0.363 0.004 -0.087 0.005 43.7 55.6 -188.2 2.8
C12 2.118 -0.657 -1.629 -0.005 -0.041 -0.033 44.9 25.8 441.7 7.9
C13 1.342 -0.572 -2.703 -0.039 -0.009 0.067 -151.7 -176.4 -773.6 22.2
C14 -0.059 -0.371 -2.762 -0.069 -0.042 -0.048 153.2 -16.6 357.8 13.5
C15 -0.569 -0.223 -1.306 0.046 -0.079 0.181 -754.4 126.5 -1186.7 129.7
H16 2.166 3.578 1.461 -0.086 -0.004 0.103 36.2 4.0 -18.3 2.5
H17 -1.392 1.651 2.223 0.003 0.033 0.024 -94.3 -23.6 239.1 -2.3
H18 -1.555 1.897 0.515 -0.041 0.022 0.055 159.1 -84.3 184.7 -0.9
H19 0.105 -0.129 1.836 0.012 0.185 0.008 307.4 -246.3 369.8 19.5
H20 2.118 -0.508 0.489 0.048 -0.029 -0.058 43.3 -5.5 95.6 1.7
H21 3.193 -0.715 -1.616 0.007 0.088 0.017 4.1 -37.2 -45.1 2.0
H22 1.814 -0.967 -3.825 -0.053 -0.258 -0.102 -92.7 159.7 306.0 33.8
H23 -0.605 -0.315 -3.764 -0.034 -0.022 -0.140 50.2 -14.2 202.4 14.9
H24 -1.693 0.049 -1.411 -0.010 0.023 0.031 185.7 -50.4 110.1 -0.2

Sum of the work: 487.6 kJ/mol. Energy above the relaxed shape: 500.9 kJ/mol

C=C(/C=C/CN)P(C)C

atom x y z dx dy dz Fx Fy Fz work
C1 1.577 -0.315 -2.007 0.082 0.049 -0.019 -69.6 -395.3 -245.5 10.2
C2 0.735 0.003 -1.066 0.089 -0.048 -0.033 -200.7 -203.6 34.7 4.6
C3 -0.568 -0.703 -0.857 0.055 -0.040 -0.005 9.8 63.1 0.9 1.0
C4 -1.650 -0.312 -0.166 -0.005 -0.046 -0.082 76.2 324.5 215.8 16.5
C5 -2.959 -1.002 0.021 -0.043 0.034 -0.043 262.6 22.1 352.8 12.9
N6 -3.049 -1.288 1.612 0.082 0.076 0.138 -425.0 301.1 -337.1 29.2
P7 1.035 1.339 -0.123 0.087 -0.184 -0.135 -100.7 429.2 376.3 69.3
C8 2.688 1.932 -0.323 0.005 0.003 0.093 -108.9 -286.7 -581.2 27.7
C9 1.258 0.678 1.565 0.009 -0.005 -0.058 24.6 -220.3 200.1 5.1
H10 1.350 -1.281 -2.615 0.108 -0.068 -0.002 58.0 191.0 64.8 3.4
H11 2.452 0.219 -2.167 0.013 0.097 0.017 141.5 55.2 -41.0 -3.2
H12 -0.631 -1.585 -1.421 0.092 0.003 -0.007 -16.5 -124.3 -79.8 0.7
H13 -1.531 0.646 0.528 0.050 -0.009 0.043 -29.4 -179.3 -164.9 3.5
H14 -3.797 -0.434 -0.201 -0.042 -0.021 0.053 -130.2 95.0 -67.7 0.1
H15 -2.816 -1.866 -0.526 0.073 0.043 0.073 -76.0 -209.2 -106.7 11.2
H16 -4.024 -1.689 1.670 0.009 0.113 0.066 143.4 35.7 34.8 -3.8
H17 -2.446 -1.995 1.700 -0.015 0.031 -0.084 269.7 -342.7 84.1 10.9
H18 2.745 2.287 -1.381 0.005 -0.057 0.040 -7.1 33.9 63.7 -0.3
H19 3.409 1.179 -0.370 0.062 0.112 -0.031 125.9 -144.6 58.6 5.1
H20 2.946 2.657 0.265 -0.074 -0.040 -0.016 111.6 393.4 341.5 14.7
H21 2.134 -0.217 1.578 0.137 -0.113 0.051 -222.2 228.5 15.0 27.7
H22 0.259 0.232 1.940 -0.065 -0.021 -0.059 157.7 30.7 -63.8 3.6
H23 1.475 1.465 2.380 -0.122 0.041 0.037 5.3 -97.6 -155.4 5.2

Sum of the work: 255.2 kJ/mol. Energy above the relaxed shape: 260.3 kJ/mol